## Heats of reaction (computed, isolated molecules, 298.15 K, ±1.7 to 4 kJ/mol)

| reaction | type | reaction enthalpy (kJ/mol) |
| --- | --- | --- |
| [SiH3]CO[SiH2]Oc1ccccc1 + ClCl ⇌ [SiH3]C(Cl)O[SiH2]Oc1ccccc1 + Cl | chlorination of a saturated carbon | -125.5 |
| [SiH3]CO[SiH2]Oc1ccccc1 + O[N+](=O)[O-] ⇌ O=[N+]([O-])c1ccc(O[SiH2]OC[SiH3])cc1 + O | nitration of the aromatic ring with nitric acid | -129.9 |
| [SiH3]CO[SiH2]Oc1ccccc1 + O[N+](=O)[O-] ⇌ O=[N+]([O-])c1cccc(O[SiH2]OC[SiH3])c1 + O | nitration of the aromatic ring with nitric acid | -125.9 |
| [SiH3]CO[SiH2]Oc1ccccc1 + ClCl ⇌ [SiH3]CO[SiH2]Oc1cccc(Cl)c1 + Cl | chlorination of the aromatic ring | -122.4 |
| [SiH3]OCBr + ClCl ⇌ [SiH3]OC(Cl)Br + Cl | chlorination of a saturated carbon | -128.5 |
| [SiH3]OCBr + Cl ⇌ [SiH3]OCCl + Br | exchange of bromine for chlorine | -5.3 |
| [SiH3]OCBr + N ⇌ NCO[SiH3] + Br | exchange of bromine for amino | -13.0 |
| [SiH3]OCC1CC1 + C ⇌ CC1CC1 + CO[SiH3] | exchange of groups with methane | 23.9 |
| [SiH3]OCC1CC1 + ClCl ⇌ [SiH3]OCC1CC1Cl + Cl | chlorination of a saturated carbon | -118.6 |
| [SiH3]OCC1CC1 + [H][H] ⇌ CCCCO[SiH3] | opening of the three-membered ring with hydrogen | -152.9 |
| [SiH3]OCC1CC1 + ClCl ⇌ [SiH3]OC(Cl)C1CC1 + Cl | chlorination of a saturated carbon | -142.3 |
| [SiH3]OCC1CCC1 + [H][H] ⇌ CCCCCO[SiH3] | opening of the four-membered ring with hydrogen | -141.8 |
| [SiH3]OCC1CCC1 + ClCl ⇌ [SiH3]OCC1CCC1Cl + Cl | chlorination of a saturated carbon | -138.5 |
| [SiH3]OCC1CCC1 + C ⇌ CC1CCC1 + CO[SiH3] | exchange of groups with methane | 25.5 |
| [SiH3]OCC1CCC1 + [H][H] ⇌ CCC(C)CO[SiH3] | opening of the four-membered ring with hydrogen | -147.2 |
| [SiH3]OCCc1ccccc1 + C ⇌ CCO[SiH3] + Cc1ccccc1 | exchange of groups with methane | 12.3 |
| [SiH3]OCCc1ccccc1 + ClCl ⇌ [SiH3]OC(Cl)Cc1ccccc1 + Cl | chlorination of a saturated carbon | -140.4 |
| [SiH3]OCCc1ccccc1 + ClCl ⇌ [SiH3]OCCc1ccccc1Cl + Cl | chlorination of the aromatic ring | -125.9 |
| [SiH3]OCCc1ccccc1 + C ⇌ CCc1ccccc1 + CO[SiH3] | exchange of groups with methane | 26.3 |
| [SiH3]OCOc1ccccc1 + O[N+](=O)[O-] ⇌ O=[N+]([O-])c1ccccc1OCO[SiH3] + O | nitration of the aromatic ring with nitric acid | -103.9 |
| [SiH3]OCOc1ccccc1 + ClCl ⇌ [SiH3]OCOc1cccc(Cl)c1 + Cl | chlorination of the aromatic ring | -122.7 |
| [SiH3]OCOc1ccccc1 + ClCl ⇌ [SiH3]OCOc1ccccc1Cl + Cl | chlorination of the aromatic ring | -109.9 |
| [SiH3]OCOc1ccccc1 + ClCl ⇌ [SiH3]OC(Cl)Oc1ccccc1 + Cl | chlorination of a saturated carbon | -131.1 |
| [SiH3]OCc1ccccc1 + C ⇌ CO[SiH3] + Cc1ccccc1 | exchange of groups with methane | 18.5 |
| [SiH3]OCc1ccccc1 + ClCl ⇌ [SiH3]OCc1ccccc1Cl + Cl | chlorination of the aromatic ring | -126.4 |
| [SiH3]OCc1ccccc1 + ClCl ⇌ [SiH3]OC(Cl)c1ccccc1 + Cl | chlorination of a saturated carbon | -130.6 |
| [SiH3]OCc1ccccc1 + O[N+](=O)[O-] ⇌ O=[N+]([O-])c1ccccc1CO[SiH3] + O | nitration of the aromatic ring with nitric acid | -122.1 |
| [SiH3]OCc1ccco1 + C ⇌ CO[SiH3] + Cc1ccco1 | exchange of groups with methane | 12.8 |
| [SiH3]OCc1ccco1 + ClCl ⇌ [SiH3]OC(Cl)c1ccco1 + Cl | chlorination of a saturated carbon | -128.1 |
| [SiH3]OCc1ccco1 + O[N+](=O)[O-] ⇌ O=[N+]([O-])c1coc(CO[SiH3])c1 + O | nitration of the aromatic ring with nitric acid | -113.1 |
| [SiH3]OCc1ccco1 + ClCl ⇌ [SiH3]OCc1ccc(Cl)o1 + Cl | chlorination of the aromatic ring | -111.9 |
| [SiH3]OCc1cccs1 + C ⇌ CO[SiH3] + Cc1cccs1 | exchange of groups with methane | 16.5 |
| [SiH3]OCc1cccs1 + O[N+](=O)[O-] ⇌ O=[N+]([O-])c1csc(CO[SiH3])c1 + O | nitration of the aromatic ring with nitric acid | -120.5 |
| [SiH3]OCc1cccs1 + ClCl ⇌ [SiH3]OCc1cc(Cl)cs1 + Cl | chlorination of the aromatic ring | -115.1 |
| [SiH3]OCc1cccs1 + O[N+](=O)[O-] ⇌ O=[N+]([O-])c1ccc(CO[SiH3])s1 + O | nitration of the aromatic ring with nitric acid | -108.9 |
| c1ccc(C[SiH2]OCc2cccs2)cc1 + ClCl ⇌ Clc1ccsc1CO[SiH2]Cc1ccccc1 + Cl | chlorination of the aromatic ring | -119.0 |
| c1ccc(C[SiH2]OCc2cccs2)cc1 + O[N+](=O)[O-] ⇌ O=[N+]([O-])c1ccc(C[SiH2]OCc2cccs2)cc1 + O | nitration of the aromatic ring with nitric acid | -138.6 |
| c1ccc(C[SiH2]OCc2cccs2)cc1 + ClCl ⇌ ClC([SiH2]OCc1cccs1)c1ccccc1 + Cl | chlorination of a saturated carbon | -112.9 |
| c1ccc(C[SiH2]OCc2cccs2)cc1 + C ⇌ CO[SiH2]Cc1ccccc1 + Cc1cccs1 | exchange of groups with methane | 22.7 |
| c1csc(CO[SiH2]C2CC2)c1 + ClCl ⇌ ClC(O[SiH2]C1CC1)c1cccs1 + Cl | chlorination of a saturated carbon | -125.1 |
| c1csc(CO[SiH2]C2CC2)c1 + [H][H] ⇌ CC(C)[SiH2]OCc1cccs1 | opening of the three-membered ring with hydrogen | -145.2 |
| c1csc(CO[SiH2]C2CC2)c1 + C ⇌ CO[SiH2]C1CC1 + Cc1cccs1 | exchange of groups with methane | 22.7 |
| c1csc(CO[SiH2]C2CC2)c1 + ClCl ⇌ ClC1CC1[SiH2]OCc1cccs1 + Cl | chlorination of a saturated carbon | -121.1 |
| C#CCCP(=O)(O)O + ClCl ⇌ C#CC(Cl)CP(=O)(O)O + Cl | chlorination of a saturated carbon | -105.6 |
| C#CCCP(=O)(O)O + [H][H] ⇌ C=CCCP(=O)(O)O | hydrogenation of the C#C bond to C=C | -167.1 |
| C#CCCP(=O)(O)O + C ⇌ C#CCC + CP(=O)(O)O | exchange of groups with methane | 4.5 |
| C#CCCP(=O)(O)O + C ⇌ C#C + CCCP(=O)(O)O | exchange of groups with methane | 28.2 |